**Bonds broken and formed (computed, isolated molecules, 298.15 K, bond dissociation enthalpies in kcal/mol, ±0.6 kcal/mol)**

CN(C)c1cccc(C(=O)NCCN)c1 + chloromethane (CCl) → methylamine (CN) + CN(C)c1cccc(C(=O)NCCCl)c1; broken N-C in CN(C)c1cccc(C(=O)NCCN)c1 87.1, C-Cl in chloromethane (CCl) 83.6; formed N-C in methylamine (CN) 84.2, C-Cl in CN(C)c1cccc(C(=O)NCCCl)c1 86.6; ΔH 170.7 - 170.8 = -0.1 kcal/mol